**Geometry, calculated (gas phase, Å, at the energy minimum)**

24
C11H9F3O
C -1.8734 0.5065 0.2660
F 3.5294 2.5592 -0.6812
H -1.9917 0.7238 1.3298
F 2.8125 3.9978 0.7503
H -2.8475 0.5697 -0.2147
C -0.9864 1.5684 -0.3479
H -0.3781 -3.0228 -2.3724
H -1.4388 -0.8181 -2.0462
C 2.6240 2.7573 0.2841
H 0.9546 3.2605 -1.0459
H 0.1407 -3.3980 1.8611
C -0.0483 -3.3542 -0.2764
C 1.2390 2.5919 -0.2445
H 0.4186 -4.3182 -0.4189
C -0.4959 -2.6256 -1.3743
C -1.0939 -1.3853 -1.1908
C -0.8022 -1.5940 1.1852
H -0.9234 -1.1949 2.1843
C -1.2541 -0.8588 0.0920
H 0.6775 1.0045 1.0169
F 2.9052 1.9106 1.2763
O -1.3552 2.2765 -1.2594
C 0.3908 1.6802 0.2225
C -0.2033 -2.8369 1.0039
SMILES: O=C(/C=C/C(F)(F)F)Cc1ccccc1

24
C11H9F3O
C -0.8818 0.9164 1.9245
C -1.7252 2.0193 1.8802
H -2.2980 3.7770 0.7869
O -0.2167 -2.5596 1.4304
H 1.3519 -0.6782 1.9555
C -0.7113 2.7107 -0.1891
H 1.7616 -0.4062 0.2506
H -0.2913 -2.0714 -2.8640
C -0.4478 -1.8307 -0.7823
H -1.5295 -1.8253 -0.8238
H -0.6405 3.4072 -1.0125
F 2.0681 -2.8727 -3.0289
F 2.2985 -2.5053 -0.9186
C 0.0586 0.7040 0.9158
C 0.2264 -1.9798 -1.9202
C 0.9438 -0.5193 0.9593
C 0.1333 1.6060 -0.1431
C 0.1114 -1.7333 0.6104
C 1.7140 -2.0566 -2.0337
H 0.8576 1.4448 -0.9312
C -1.6422 2.9188 0.8217
H -0.9489 0.2132 2.7449
H -2.4462 2.1766 2.6697
F 2.2543 -0.8555 -2.3026
SMILES: O=C(/C=C\C(F)(F)F)Cc1ccccc1